**Calculated conformers (gas phase, atoms numbered as in the SMILES, hydrogens last, ±0.1 kcal/mol)**

FC(F)(F)[C@H]1CCN[C@H](Cl)CC1:

{"conformer": "1", "shape": "F1-C2-C5-C6 173°", "relative_energy_kcal_per_mol": 0.00}
{"conformer": "2", "shape": "F1-C2-C5-C6 56°", "relative_energy_kcal_per_mol": 3.57}
{"conformer": "3", "shape": "F1-C2-C5-C6 179°", "relative_energy_kcal_per_mol": 5.72}
{"conformer": "4", "shape": "F1-C2-C5-C6 53°", "relative_energy_kcal_per_mol": 6.03}
{"conformer": "5", "shape": "F1-C2-C5-C6 171°", "relative_energy_kcal_per_mol": 6.41}

FC(F)(F)[C@H]1CCN[C@@H](Cl)CC1:

{"conformer": "1", "shape": "F1-C2-C5-C6 -178°", "relative_energy_kcal_per_mol": 0.00}
{"conformer": "2", "shape": "F1-C2-C5-C6 -60°", "relative_energy_kcal_per_mol": 0.20}
{"conformer": "3", "shape": "F1-C2-C5-C6 54°", "relative_energy_kcal_per_mol": 4.41}
{"conformer": "4", "shape": "F1-C2-C5-C6 56°", "relative_energy_kcal_per_mol": 7.53}

NC(=O)N[C@H]1CC[C@H](OCCO)C[C@H]1C=O:

{"conformer": "1", "shape": "H17-N1-C2-O3 16°; N1-C2-N4-C5 -167°; C2-N4-C5-C6 82°; C7-C8-O9-C10 156°; C8-O9-C10-C11 172°; N4 on C5 equatorial; O9 on C8 equatorial; C15 on C14 axial; hydrogen bond N4-H···O16 2.19 Å", "relative_energy_kcal_per_mol": 0.00}
{"conformer": "2", "shape": "H17-N1-C2-O3 -17°; N1-C2-N4-C5 -172°; C2-N4-C5-C6 85°; C7-C8-O9-C10 159°; C8-O9-C10-C11 175°; N4 on C5 equatorial; O9 on C8 equatorial; C15 on C14 axial; hydrogen bond N4-H···O16 2.18 Å", "relative_energy_kcal_per_mol": 0.59}
{"conformer": "3", "shape": "H17-N1-C2-O3 -159°; N1-C2-N4-C5 -172°; C2-N4-C5-C6 86°; C7-C8-O9-C10 83°; C8-O9-C10-C11 87°; N4 on C5 equatorial; O9 on C8 equatorial; C15 on C14 axial; hydrogen bond N4-H···O16 2.18 Å; hydrogen bond O12-H···O9 2.27 Å", "relative_energy_kcal_per_mol": 1.47}
{"conformer": "4", "shape": "H17-N1-C2-O3 -151°; N1-C2-N4-C5 166°; C2-N4-C5-C6 -45°; C7-C8-O9-C10 160°; C8-O9-C10-C11 176°; N4 on C5 equatorial; O9 on C8 equatorial; C15 on C14 axial", "relative_energy_kcal_per_mol": 4.60}
{"conformer": "5", "shape": "H17-N1-C2-O3 -14°; N1-C2-N4-C5 16°; C2-N4-C5-C6 139°; C7-C8-O9-C10 73°; C8-O9-C10-C11 168°; N4 on C5 equatorial; O9 on C8 equatorial; C15 on C14 axial", "relative_energy_kcal_per_mol": 4.72}